**Bond dissociation enthalpies, computed (gas phase, 298.15 K, ±0.02 eV)**

OCc1ncc(F)cn1:

bond: radicals formed; bond dissociation enthalpy (eV)
C-H: O[CH]c1ncc(F)cn1 + hydrogen atom, [H]; 3.479
C-O: hydroxyl radical, [OH] + [CH2]c1ncc(F)cn1; 3.695
C-C: [CH2]O + Fc1cn[c]nc1; 4.370
C-H: OCc1n[c]c(F)cn1 + hydrogen atom, [H]; 4.671
O-H: [O]Cc1ncc(F)cn1 + hydrogen atom, [H]; 4.722
C-F: OCc1nc[c]cn1 + fluorine atom, [F]; 5.420

OCc1ncc(O)cn1:

C-H: O[CH]c1ncc(O)cn1 + hydrogen atom, [H]; 3.491
C-O: hydroxyl radical, [OH] + [CH2]c1ncc(O)cn1; 3.683
O-H: [O]c1cnc(CO)nc1 + hydrogen atom, [H]; 3.855
C-C: [CH2]O + Oc1cn[c]nc1; 4.369
C-H: OCc1n[c]c(O)cn1 + hydrogen atom, [H]; 4.581
O-H: [O]Cc1ncc(O)cn1 + hydrogen atom, [H]; 4.717
C-O: OCc1nc[c]cn1 + hydroxyl radical, [OH]; 4.832

OCc1ncc(S)cn1:

C-H: O[CH]c1ncc(S)cn1 + hydrogen atom, [H]; 3.442
S-H: OCc1ncc([S])cn1 + hydrogen atom, [H]; 3.491
C-O: hydroxyl radical, [OH] + [CH2]c1ncc(S)cn1; 3.657
C-S: OCc1nc[c]cn1 + sulfanyl radical, [SH]; 3.844
C-C: [CH2]O + Sc1cn[c]nc1; 4.359
C-H: OCc1n[c]c(S)cn1 + hydrogen atom, [H]; 4.620
O-H: [O]Cc1ncc(S)cn1 + hydrogen atom, [H]; 4.724

Oc1cnc(Br)nc1:

C-Br: Oc1cn[c]nc1 + bromine atom, [Br]; 3.392
O-H: [O]c1cnc(Br)nc1 + hydrogen atom, [H]; 3.861
C-H: Oc1[c]nc(Br)nc1 + hydrogen atom, [H]; 4.614
C-O: hydroxyl radical, [OH] + Brc1nc[c]cn1; 4.838

Oc1cnc(F)nc1:

O-H: [O]c1cnc(F)nc1 + hydrogen atom, [H]; 3.861
C-H: Oc1[c]nc(F)nc1 + hydrogen atom, [H]; 4.644
C-O: hydroxyl radical, [OH] + Fc1nc[c]cn1; 4.837
C-F: Oc1cn[c]nc1 + fluorine atom, [F]; 5.600

Oc1ncc(S)cn1:

S-H: Oc1ncc([S])cn1 + hydrogen atom, [H]; 3.438
C-S: Oc1nc[c]cn1 + sulfanyl radical, [SH]; 3.888
O-H: [O]c1ncc(S)cn1 + hydrogen atom, [H]; 4.240
C-H: Oc1n[c]c(S)cn1 + hydrogen atom, [H]; 4.669
C-O: hydroxyl radical, [OH] + Sc1cn[c]nc1; 5.138

Sc1cnc(S)nc1:

S-H: [S]c1cnc(S)nc1 + hydrogen atom, [H]; 3.436
C-S: Sc1cn[c]nc1 + sulfanyl radical, [SH]; 3.802
C-S: sulfanyl radical, [SH] + Sc1nc[c]cn1; 3.856
S-H: [S]c1ncc(S)cn1 + hydrogen atom, [H]; 3.886
C-H: Sc1[c]nc(S)nc1 + hydrogen atom, [H]; 4.638

Sc1ncc(Cl)cn1:

C-S: sulfanyl radical, [SH] + Clc1cn[c]nc1; 3.802
S-H: [S]c1ncc(Cl)cn1 + hydrogen atom, [H]; 3.888
C-Cl: Sc1nc[c]cn1 + chlorine atom, [Cl]; 4.207
C-H: Sc1n[c]c(Cl)cn1 + hydrogen atom, [H]; 4.691